## Bonds broken and formed (computed, gas phase, 298.15 K, bond dissociation enthalpies in kcal/mol, machine-learned potential, ±0.5 kcal/mol)

O=[N+]([O-])OCCF + ClCl (chlorine) → Cl (hydrogen chloride) + O=[N+]([O-])OCC(F)Cl: ΔH -29.8 kcal/mol
  broken: H-C in O=[N+]([O-])OCCF 99.0, Cl-Cl in ClCl (chlorine) 57.8
  formed: H-Cl in Cl (hydrogen chloride) 103.0, C-Cl in O=[N+]([O-])OCC(F)Cl 83.6